**Calculated reaction enthalpies from bond strengths (gas phase, 298.15 K, bond dissociation enthalpies in kJ/mol, machine-learned potential, ±2 kJ/mol)**

Nc1cccnc1C(F)F + chlorine, ClCl → FC(F)c1ncccc1Cl + NCl
Broken: C-N in Nc1cccnc1C(F)F 446.3, Cl-Cl in chlorine, ClCl 242.0
Formed: C-Cl in FC(F)c1ncccc1Cl 397.0, N-Cl in NCl 256.4
ΔH = 688.3 - 653.4 = 34.9 kJ/mol

Nc1cccnc1OP(=O)(O)O + methane, C → methylamine, CN + 2-phosphonooxypyridine, O=P(O)(O)Oc1ccccn1
Broken: N-C in Nc1cccnc1OP(=O)(O)O 456.6, C-H in methane, C 438.0
Formed: N-C in methylamine, CN 352.4, C-H in 2-phosphonooxypyridine, O=P(O)(O)Oc1ccccn1 485.6
ΔH = 894.6 - 838.0 = 56.6 kJ/mol

Nc1cccnc1O[N+](=O)[O-] + ammonia, N → hydrazine, NN + 2-nitrooxypyridine, O=[N+]([O-])Oc1ccccn1
Broken: N-C in Nc1cccnc1O[N+](=O)[O-] 451.2, N-H in ammonia, N 448.6
Formed: N-N in hydrazine, NN 273.5, C-H in 2-nitrooxypyridine, O=[N+]([O-])Oc1ccccn1 481.2
ΔH = 899.8 - 754.7 = 145.1 kJ/mol

Nc1ncccc1O + chlorine, ClCl → Nc1nccc(Cl)c1O + hydrogen chloride, Cl
Broken: C-H in Nc1ncccc1O 472.1, Cl-Cl in chlorine, ClCl 242.0
Formed: C-Cl in Nc1nccc(Cl)c1O 412.2, H-Cl in hydrogen chloride, Cl 431.1
ΔH = 714.1 - 843.3 = -129.2 kJ/mol